Calculated reaction enthalpies from bond strengths (gas phase, 298.15 K, bond dissociation enthalpies in kJ/mol, ±3 kJ/mol)

CC(C)c1cccc(O)c1N(C)C + hydrogen chloride (Cl) → CC(C)c1cccc(O)c1N(C)CCl + hydrogen ([H][H])
Broken: C-H in CC(C)c1cccc(O)c1N(C)C 383.5, Cl-H in hydrogen chloride (Cl) 431.1
Formed: C-Cl in CC(C)c1cccc(O)c1N(C)CCl 332.1, H-H in hydrogen ([H][H]) 435.4
ΔH = 814.6 - 767.5 = 47.1 kJ/mol

CCc1c(-c2ccccc2)cccc1C(C)C + hydrogen bromide (Br) → bromoethane (CCBr) + CC(C)c1cccc(-c2ccccc2)c1
Broken: C-C in CCc1c(-c2ccccc2)cccc1C(C)C 407.7, Br-H in hydrogen bromide (Br) 364.7
Formed: C-Br in bromoethane (CCBr) 296.5, C-H in CC(C)c1cccc(-c2ccccc2)c1 467.8
ΔH = 772.4 - 764.3 = 8.1 kJ/mol

CCc1c(C#N)cccc1OC(C)=O + chloromethane (CCl) → CCc1c(C)cccc1C#N + CC(=O)OCl
Broken: C-O in CCc1c(C#N)cccc1OC(C)=O 419.6, C-Cl in chloromethane (CCl) 349.7
Formed: C-C in CCc1c(C)cccc1C#N 432.5, O-Cl in CC(=O)OCl 196.7
ΔH = 769.3 - 629.2 = 140.1 kJ/mol